## Reaction enthalpies from bond strengths (computed, isolated molecules, 298.15 K, bond dissociation enthalpies in kJ/mol, ±2 kJ/mol)

CN=C(CO)CC(C)(C)C + O → CO + CN=C(CO)CC(C)C
Broken: C-C in CN=C(CO)CC(C)(C)C 362, O-H in O 496
Formed: C-O in CO 384, C-H in CN=C(CO)CC(C)C 408
ΔH = 858 - 792 = 66 kJ/mol